**Computed bonds broken and formed (gas phase, 298.15 K, bond dissociation enthalpies in kJ/mol, machine-learned potential, ±2 kJ/mol)**

C=CCC#CCC(C)=O + water (O) -> C=C(O)CC#CCC(C)=O + hydrogen ([H][H])
Broken: C-H in C=CCC#CCC(C)=O 456, O-H in water (O) 496
Formed: C-O in C=C(O)CC#CCC(C)=O 462, H-H in hydrogen ([H][H]) 435
ΔH = 952 - 897 = 55 kJ/mol

CC#CCC(F)(F)F + hydrogen fluoride (F) -> fluoromethane (CF) + C#CCC(F)(F)F
Broken: C-C in CC#CCC(F)(F)F 531, F-H in hydrogen fluoride (F) 570
Formed: C-F in fluoromethane (CF) 461, C-H in C#CCC(F)(F)F 561
ΔH = 1101 - 1022 = 79 kJ/mol